**Calculated reaction energies (isolated molecules, 298.15 K, from a machine-learned potential, ±0.03 eV)**

{"reaction": "O=C(O)CC(=O)S + O = O=CCC(=O)S + OO", "type": "reverse of the oxidation of the C(=O)-H group with hydrogen peroxide", "heat_of_reaction_ev": 3.781, "delta_g_ev": 3.699}
{"reaction": "Sc1cnc(OCCl)cn1 + Cl = COc1cnc(S)cn1 + ClCl", "type": "reverse of the chlorination of a saturated carbon", "heat_of_reaction_ev": 1.256, "delta_g_ev": 1.227}
{"reaction": "CCc1oc([N+](=O)[O-])cc1F + O = CCc1occc1F + O[N+](=O)[O-]", "type": "reverse of the nitration of the aromatic ring with nitric acid", "heat_of_reaction_ev": 1.106, "delta_g_ev": 1.048}
{"reaction": "CCOC(=O)NCC1CC=CCC1 = C=CCNC(=O)OCC + C=CC=C", "type": "reverse of the Diels-Alder reaction with 1,3-butadiene", "heat_of_reaction_ev": 1.763, "delta_g_ev": 1.121}
{"reaction": "ONC1(F)CCC(Cl)C1 + Cl = ONC1(F)CCCC1 + ClCl", "type": "reverse of the chlorination of a saturated carbon", "heat_of_reaction_ev": 1.348, "delta_g_ev": 1.326}
{"reaction": "CNCSC + NCC(=O)O = CSCN(C)C(=O)CN + O", "type": "reverse of the hydrolysis of the C(=O)-N bond", "heat_of_reaction_ev": -0.246, "delta_g_ev": -0.188}